Bond strengths, calculated (gas phase, 298.15 K, ±0.5 kcal/mol)

CC(=O)OCSCC1CC1:

bond: radicals formed; bond dissociation enthalpy (kcal/mol)
C-S: CC(=O)OC[S] + [CH2]C1CC1; 70.9
C-S: [CH2]OC(C)=O + [S]CC1CC1; 72.7
C-O: CC([O])=O + [CH2]SCC1CC1; 80.7
C-C: [CH2]SCOC(C)=O + [CH]1CC1; 92.1
C-H: CC(=O)OCS[CH]C1CC1 + hydrogen atom, [H]; 92.5
C-C: methyl radical, [CH3] + O=[C]OCSCC1CC1; 93.9
C-H: CC(=O)O[CH]SCC1CC1 + hydrogen atom, [H]; 94.0
C-O: acetyl radical, C[C]=O + [O]CSCC1CC1; 96.4
C-H: [CH2]C(=O)OCSCC1CC1 + hydrogen atom, [H]; 98.5
C-H: CC(=O)OCSC[C]1CC1 + hydrogen atom, [H]; 107.3
C-H: CC(=O)OCSCC1[CH]C1 + hydrogen atom, [H]; 108.8

CC(=O)c1ccnc(C(=O)O)n1:

C-C: methyl radical, [CH3] + O=[C]c1ccnc(C(=O)O)n1; 91.1
C-C: acetyl radical, C[C]=O + O=C(O)c1n[c]ccn1; 93.2
C-H: [CH2]C(=O)c1ccnc(C(=O)O)n1 + hydrogen atom, [H]; 95.1
C-C: CC(=O)c1ccn[c]n1 + O=[C]O; 99.0
C-H: CC(=O)c1c[c]nc(C(=O)O)n1 + hydrogen atom, [H]; 108.8
C-O: CC(=O)c1ccnc([C]=O)n1 + hydroxyl radical, [OH]; 110.1
O-H: CC(=O)c1ccnc(C([O])=O)n1 + hydrogen atom, [H]; 110.6
C-H: CC(=O)c1[c]cnc(C(=O)O)n1 + hydrogen atom, [H]; 117.1

CCc1cc2ccc(N)cc2o1:

C-C: methyl radical, [CH3] + [CH2]c1cc2ccc(N)cc2o1; 73.3
C-H: C[CH]c1cc2ccc(N)cc2o1 + hydrogen atom, [H]; 83.2
N-H: CCc1cc2ccc([NH])cc2o1 + hydrogen atom, [H]; 88.1
C-H: [CH2]Cc1cc2ccc(N)cc2o1 + hydrogen atom, [H]; 102.1
C-N: CCc1cc2cc[c]cc2o1 + amino radical, [NH2]; 103.4
C-C: ethyl radical, [CH2]C + Nc1ccc2c[c]oc2c1; 112.2
C-H: CCc1cc2[c]cc(N)cc2o1 + hydrogen atom, [H]; 113.1
C-H: CCc1cc2c[c]c(N)cc2o1 + hydrogen atom, [H]; 113.7
C-H: CCc1cc2ccc(N)[c]c2o1 + hydrogen atom, [H]; 115.6
C-H: CCc1[c]c2ccc(N)cc2o1 + hydrogen atom, [H]; 119.8

FC(F)(F)C1COCO1:

C-C: F[C](F)F + [CH]1COCO1; 94.7
C-H: FC(F)(F)C1CO[CH]O1 + hydrogen atom, [H]; 95.0
C-H: FC(F)(F)C1[CH]OCO1 + hydrogen atom, [H]; 95.6
C-H: FC(F)(F)[C]1COCO1 + hydrogen atom, [H]; 96.8
C-F: fluorine atom, [F] + F[C](F)C1COCO1; 127.7

C=COCOc1ccccc1:

C-O: C=C[O] + [CH2]Oc1ccccc1; 67.5
C-O: [CH2]OC=C + phenoxy radical, [O]c1ccccc1; 69.3
C-H: C=CO[CH]Oc1ccccc1 + hydrogen atom, [H]; 98.4
C-O: vinyl radical, [CH]=C + [O]COc1ccccc1; 99.3
C-O: C=COC[O] + phenyl radical, [c]1ccccc1; 100.3
C-H: C=[C]OCOc1ccccc1 + hydrogen atom, [H]; 109.7
C-H: C=COCOc1c[c]ccc1 + hydrogen atom, [H]; 112.5
C-H: [CH]=COCOc1ccccc1 + hydrogen atom, [H]; 113.3
C-H: C=COCOc1cc[c]cc1 + hydrogen atom, [H]; 113.6
C-H: C=COCOc1[c]cccc1 + hydrogen atom, [H]; 113.6

FC(F)(F)c1ccc(Cl)cc1:

C-Cl: FC(F)(F)c1cc[c]cc1 + chlorine atom, [Cl]; 96.7
C-C: F[C](F)F + Clc1cc[c]cc1; 110.6
C-H: FC(F)(F)c1[c]cc(Cl)cc1 + hydrogen atom, [H]; 114.4
C-H: FC(F)(F)c1c[c]c(Cl)cc1 + hydrogen atom, [H]; 115.1
C-F: fluorine atom, [F] + F[C](F)c1ccc(Cl)cc1; 118.9

COCC(=O)N(C)C:

C-C: [CH2]OC + CN(C)[C]=O; 80.1
C-O: methoxy radical, C[O] + [CH2]C(=O)N(C)C; 80.9
C-O: methyl radical, [CH3] + CN(C)C(=O)C[O]; 83.8
C-N: C[N]C(=O)COC + methyl radical, [CH3]; 89.0
C-N: COC[C]=O + C[N]C; 90.2
C-H: CO[CH]C(=O)N(C)C + hydrogen atom, [H]; 90.2
C-H: [CH2]N(C)C(=O)COC + hydrogen atom, [H]; 92.9
C-H: [CH2]OCC(=O)N(C)C + hydrogen atom, [H]; 96.7

C=CC(OCC=COC(C)=O)C(=C)C:

C-O: C=C[CH]C(=C)C + CC(=O)OC=CC[O]; 64.2
C-O: C=CC([O])C(=C)C + [CH2]C=COC(C)=O; 71.5
C-O: C=CC(OCC=C[O])C(=C)C + acetyl radical, C[C]=O; 73.9
C-H: C=C[C](OCC=COC(C)=O)C(=C)C + hydrogen atom, [H]; 78.8
C-C: C=C[CH]OCC=COC(C)=O + C=[C]C; 80.7
C-H: C=CC(O[CH]C=COC(C)=O)C(=C)C + hydrogen atom, [H]; 80.8
C-C: vinyl radical, [CH]=C + C=C(C)[CH]OCC=COC(C)=O; 84.7
C-H: [CH2]C(=C)C(C=C)OCC=COC(C)=O + hydrogen atom, [H]; 89.0
C-C: C=CC(OCC=CO[C]=O)C(=C)C + methyl radical, [CH3]; 95.7
C-H: [CH2]C(=O)OC=CCOC(C=C)C(=C)C + hydrogen atom, [H]; 98.7
C-C: [CH2]OC(C=C)C(=C)C + [CH]=COC(C)=O; 100.5
C-O: [CH]=CCOC(C=C)C(=C)C + CC([O])=O; 100.8
C-C: C=[C]C(C=C)OCC=COC(C)=O + methyl radical, [CH3]; 101.6
C-H: C=[C]C(OCC=COC(C)=O)C(=C)C + hydrogen atom, [H]; 109.7
C-H: [CH]=CC(OCC=COC(C)=O)C(=C)C + hydrogen atom, [H]; 111.3
C-H: [CH]=C(C)C(C=C)OCC=COC(C)=O + hydrogen atom, [H]; 112.0
C-H: C=CC(OCC=[C]OC(C)=O)C(=C)C + hydrogen atom, [H]; 112.2
C-H: C=CC(OC[C]=COC(C)=O)C(=C)C + hydrogen atom, [H]; 112.4